# Molecules in contact (calculated, isolated molecules, best geometry found, against the relaxed molecules far apart, ±0.1 kcal/mol)

pair: energy gained on contact (kcal/mol)
CS[C@@H](C)O with Cl: 4.8
CS/C=N/CS with CC(C)=O: 6.8